Electron affinities of radicals, calculated (gas phase, 298.15 K, ±2 kJ/mol)

radical	anion	electron affinity (kJ/mol)
CC[C](C)C(=O)NCCN	CC[C-](C)C(=O)NCCN	128
CCC(C)C(=O)NCC[NH]	CCC(C)C(=O)NCC[NH-]	135
NC(=O)CCCC[CH]C(=O)O	NC(=O)CCCC[CH-]C(=O)O	211
CC(C)C1COC([S])C1	CC(C)C1COC([S-])C1	219
COCC([O])C=CC=O	COCC([O-])C=CC=O	270
CCC(C)C(=O)[N]CCN	CCC(C)C(=O)[N-]CCN	276
C=C(OC(F)(F)F)c1nc(S(=O)(=O)[N]c2ccccc2)co1	C=C(OC(F)(F)F)c1nc(S(=O)(=O)[N-]c2ccccc2)co1	321
[NH]C(=O)CCCCCC(=O)O	[NH-]C(=O)CCCCCC(=O)O	368
NC(=O)CCCCCC([O])=O	NC(=O)CCCCCC(=O)[O-]	389